## Enthalpies of isomers (computed, isolated molecules, 298.15 K, ±0.9 kJ/mol)

### C7H10ClFS

isomer,ΔH relative to the lowest isomer listed (kJ/mol)
C=C[C@H](CF)S/C=C\CCl,0.0
C=C[C@H](CF)S/C=C/CCl,0.0

### C8H8BrN3O

isomer,ΔH relative to the lowest isomer listed (kJ/mol)
CC(=O)Nc1nccc(/C=C/Br)n1,0.0
CC(=O)Nc1nccc(/C=C\Br)n1,11.4